# Computed enthalpies of homolysis (gas phase, 298.15 K, some bonds left out, machine-learned potential, ±0.5 kcal/mol)

## ClN1CCC(c2ccccc2)C1

bond	radicals formed	enthalpy of homolysis (kcal/mol)
C-H	ClN1CCC(c2cc[c]cc2)C1 + [H]	113.0
C-H	ClN1CCC(c2c[c]ccc2)C1 + [H]	112.3
C-H	ClN1CCC(c2[c]cccc2)C1 + [H]	112.1
C-C	ClN1C[CH]CC1 + [c]1ccccc1	100.4
C-H	ClN1C[CH]C(c2ccccc2)C1 + [H]	97.8
C-H	ClN1CC[C](c2ccccc2)C1 + [H]	84.6
Cl-N	[Cl] + c1ccc(C2CC[N]C2)cc1	55.6

## FC(F)(F)C1CCN(C(F)(F)F)C1

bond	radicals formed	enthalpy of homolysis (kcal/mol)
C-F	[F] + F[C](F)C1CCN(C(F)(F)F)C1	127.4
C-F	F[C](F)N1CCC(C(F)(F)F)C1 + [F]	125.0
C-H	FC(F)(F)[C]1CCN(C(F)(F)F)C1 + [H]	98.8
C-H	FC(F)(F)C1[CH]CN(C(F)(F)F)C1 + [H]	98.7
C-C	F[C](F)F + FC(F)(F)N1C[CH]CC1	97.6
C-H	FC(F)(F)C1C[CH]N(C(F)(F)F)C1 + [H]	93.9
C-N	FC(F)(F)C1CC[N]C1 + F[C](F)F	93.8
C-H	FC(F)(F)C1[CH]N(C(F)(F)F)CC1 + [H]	93.5

## FC(F)(F)C1CCN(C2CC2)C1

bond	radicals formed	enthalpy of homolysis (kcal/mol)
C-F	[F] + F[C](F)C1CCN(C2CC2)C1	127.9
C-H	FC(F)(F)C1CCN(C2[CH]C2)C1 + [H]	109.6
C-H	FC(F)(F)C1CCN([C]2CC2)C1 + [H]	100.3
C-C	F[C](F)F + [CH]1CCN(C2CC2)C1	99.5
C-H	FC(F)(F)[C]1CCN(C2CC2)C1 + [H]	99.0
C-H	FC(F)(F)C1[CH]CN(C2CC2)C1 + [H]	99.0
C-H	FC(F)(F)C1C[CH]N(C2CC2)C1 + [H]	92.6
C-H	FC(F)(F)C1[CH]N(C2CC2)CC1 + [H]	91.4
C-N	FC(F)(F)C1CC[N]C1 + [CH]1CC1	89.6